**Bond lengths and angles of C=Cc1ccc(C2CC2)nn1 (calculated, gas phase, atoms numbered as in the SMILES, hydrogens last)**

bond,length (Å)
C1=C2,1.335
C2-C3,1.467
C3:C4,1.402
C4:C5,1.370
C5:C6,1.402
C6-C7,1.477
C7-C8,1.510
C8-C9,1.492
C6:N10,1.332
N10:N11,1.329
N11:C3,1.337
C9-C7,1.511

angle,value (degrees)
C1-C2-C3,125.6
C2-C3-C4,123.8
C2-C3-N11,114.5
C4-C3-N11,121.7
C3-C4-C5,117.8
C4-C5-C6,118.0
C5-C6-C7,121.1
C5-C6-N10,121.8
C7-C6-N10,117.1
C6-C7-C8,119.3
C6-C7-C9,119.1
C8-C7-C9,59.2
C7-C8-C9,60.4
C8-C9-C7,60.4